**Reaction enthalpies from bond strengths (calculated, gas phase, 298.15 K, bond dissociation enthalpies in kJ/mol, ±3 kJ/mol)**

CC(=O)Oc1cnccc1C(C)C + OO → CC(=O)Oc1cnccc1C(C)O + CO
Broken: C-C in CC(=O)Oc1cnccc1C(C)C 325, O-O in OO 210
Formed: C-O in CC(=O)Oc1cnccc1C(C)O 357, C-O in CO 384
ΔH = 535 - 741 = -206 kJ/mol